## Bond dissociation enthalpy by substituent (computed, gas phase, 298.15 K, machine-learned potential, ±2 kJ/mol)

substituent,molecule,product,bond dissociation enthalpy (kJ/mol)
dihydroxyboryl,O=C(CCC(=O)C(F)F)B(O)O,O=C([CH]CC(=O)C(F)F)B(O)O + [H],378.7
H,O=CCCC(=O)C(F)F,O=C[CH]CC(=O)C(F)F + [H],385.7
carbamoyl,NC(=O)C(=O)CCC(=O)C(F)F,NC(=O)C(=O)[CH]CC(=O)C(F)F + [H],387.1
acetyl,CC(=O)C(=O)CCC(=O)C(F)F,CC(=O)C(=O)[CH]CC(=O)C(F)F + [H],388.3
4-chlorophenyl,O=C(CCC(=O)C(F)F)c1ccc(Cl)cc1,O=C([CH]CC(=O)C(F)F)c1ccc(Cl)cc1 + [H],392.1
acetoxy,CC(=O)OC(=O)CCC(=O)C(F)F,CC(=O)OC(=O)[CH]CC(=O)C(F)F + [H],404.5